Computed electron affinities of radicals (gas phase, 298.15 K, machine-learned potential, ±0.5 kcal/mol)

radical: anion | electron affinity (kcal/mol)
[CH2]S(=O)(=O)C(C)(OC)OC: [CH2-]S(=O)(=O)C(C)(OC)OC | 53.7